# Computed torsional profiles of Cc1ccc(-c2cncs2)cc1 (isolated molecules, the rest relaxed at each angle, atoms numbered as in the SMILES, hydrogens last, from a machine-learned potential, ±0.1 kcal/mol)

C4-C5-C6-C7 angle (degrees),relative energy (kcal/mol)
0,0.3
60,1.0
120,0.9
180,0.3
240,0.9
300,1.0